**Geometry, calculated (gas phase, Å, at the energy minimum)**

24
C10H11NO2
C 0.7641 0.7769 2.5669
H -2.3564 -1.1621 -2.6848
C 1.1458 2.8571 1.4081
C -0.8331 -0.7504 -1.2347
N 0.8439 0.0072 3.7297
H -0.9398 -4.0695 -4.0402
C -0.9930 -2.7417 -2.7308
H 1.4761 2.5731 3.5109
C -0.1061 0.3613 -1.0913
C 0.7475 2.2762 0.2097
H 0.1704 0.9201 -1.9804
C 0.3411 0.9405 0.1821
C -1.2738 -1.2712 -2.5633
O -1.0948 -3.1168 -4.0231
H -0.8146 -0.7256 -3.3860
H 0.7686 0.5372 4.5816
C 1.1548 2.1197 2.5822
H 1.4531 3.8934 1.4286
H 0.0929 -0.8494 1.3511
H 0.7409 2.8564 -0.7029
H -1.1445 -1.3225 -0.3702
C 0.3649 0.1986 1.3649
O -0.7394 -3.5174 -1.8481
H 0.2314 -0.7911 3.7403
SMILES: Nc1cccc(/C=C/CC(=O)O)c1

24
C10H11NO2
H -3.6016 -0.7629 1.4747
C -1.9239 -2.2573 0.1941
H 1.4566 3.8062 2.1947
H -2.8229 0.6909 1.2729
H 1.2586 -0.0599 -2.7155
H 0.6531 -2.5391 -1.9987
C -1.8410 -0.8932 0.4757
H 3.0309 1.2037 0.7886
H -2.6921 -2.8563 0.6657
H -0.7905 0.9341 0.0489
C 1.9990 1.2046 0.4402
C 1.3628 2.5046 0.8621
C -0.8408 -0.1326 -0.1327
C 1.9403 0.9513 -1.0344
C 0.0697 -0.7192 -1.0113
C -1.0302 -2.8392 -0.6962
H 1.4717 0.4191 0.9861
C -0.0401 -2.0810 -1.3068
N -2.7107 -0.3020 1.3954
O 0.4239 3.0380 0.3313
O 1.9512 3.0089 1.9665
H 2.6612 1.4896 -1.6372
C 1.1264 0.0866 -1.6496
H -1.1116 -3.8949 -0.9145
SMILES: Nc1cccc(/C=C\CC(=O)O)c1

15
C4H7NO2Si
H 3.3368 0.9108 1.0058
N 0.4698 -1.6103 0.7361
H 3.3463 -1.4199 1.6582
C -2.3729 0.2727 -0.4560
H -2.7882 -0.4434 -1.1701
O -2.2737 1.5683 -1.0120
Si 2.9607 -0.4598 0.6143
H -3.0033 0.2640 0.4372
C 0.2073 0.4550 -0.1486
H -3.1566 1.8678 -1.2319
H 0.4169 1.4424 -0.5147
O -0.8807 -1.3839 0.4362
C -0.9988 -0.1538 -0.0832
H 3.6284 -0.7920 -0.6567
C 1.1078 -0.5177 0.3854
SMILES: OCc1cc([SiH3])no1

20
C7H10ClNO
H -3.5079 0.9943 -0.5074
H 3.3072 -0.2046 0.2885
C 2.6123 -1.0096 0.5135
C 1.2002 -0.4954 0.6972
H -3.8759 -0.6808 -0.0204
C 1.5648 1.4029 -0.8179
H -1.0187 1.5330 -1.0521
C -1.7974 -0.2727 -0.2755
H 0.5257 -1.3290 0.8851
C 0.6664 0.2858 -0.5079
C -0.7454 0.8198 -0.2704
Cl 2.7146 -2.1689 -0.8425
H -0.7994 1.3724 0.6707
O -1.5279 -1.4109 -0.5856
H 0.6489 -0.3806 -1.3713
H 2.9495 -1.5380 1.3994
C -3.1903 0.1507 0.1051
H -3.2012 0.4848 1.1430
N 2.2777 2.2897 -1.0262
H 1.1967 0.1571 1.5747
SMILES: CC(=O)C[C@@H](C#N)CCCl